One bond to hydrogen stretched or pressed, calculated positions (Å) and forces (kJ/mol/Å, ±0.9). Atoms in the order of the SMILES, hydrogens last

molecule,bond,relaxed length (Å),length (Å),"force on H, away from its neighbour (kJ/mol/Å)",energy above the relaxed shape (kJ/mol)
CC(=O)CO/C=C\OC(F)(F)F,C4–H17,1.090,1.002,366.4,15.0

# CC(=O)CO/C=C\OC(F)(F)F

atom x y z Fx Fy Fz
C1 -2.197 -0.905 0.492 1.4 2.0 1.7
C2 -0.732 -1.239 0.546 2.1 8.7 0.0
O3 -0.094 -1.278 1.568 -0.3 -0.2 3.7
C4 -0.090 -1.528 -0.802 114.6 306.3 109.8
O5 1.311 -1.668 -0.734 7.2 6.0 1.5
C6 2.061 -0.574 -0.488 -1.3 -5.9 -0.2
C7 1.741 0.708 -0.331 -0.7 5.5 -0.4
O8 0.432 1.193 -0.412 2.5 -0.4 -0.1
C9 0.190 2.295 0.323 -3.3 -2.3 2.1
F10 0.940 3.329 -0.060 1.0 2.1 -0.2
F11 0.411 2.106 1.619 0.4 0.1 -1.1
F12 -1.083 2.614 0.152 1.2 0.0 -0.1
H13 -2.625 -0.971 1.487 -0.5 -0.1 0.1
H14 -2.310 0.114 0.118 0.4 -1.3 0.3
H15 -2.726 -1.566 -0.193 -1.7 -2.0 -1.5
H16 -0.384 -0.764 -1.522 1.5 6.3 3.2
H17 -0.434 -2.411 -1.127 -124.3 -323.6 -118.8
H18 3.109 -0.824 -0.438 0.7 0.1 0.0
H19 2.510 1.445 -0.170 -1.1 -1.2 0.2